# Computed proton affinities of CC(C)(C#N)CC(N)=O (isolated molecules, 298.15 K, ±0.5 kcal/mol)

ion formed: atom; proton affinity (kcal/mol)
CC(C)(C#N)CC(N)=[OH+]: O; 206.2